## Bonds broken and formed (calculated, gas phase, 298.15 K, bond dissociation enthalpies in kJ/mol, ±1.9 kJ/mol)

CC(C)(C)C=C=O + OO (hydrogen peroxide) -> CO (methanol) + CC(C)(O)C=C=O; broken C-C in CC(C)(C)C=C=O 327.1, O-O in OO (hydrogen peroxide) 209.5; formed C-O in CO (methanol) 384.1, C-O in CC(C)(O)C=C=O 364.7; ΔH 536.6 - 748.8 = -212.2 kJ/mol

CCC=C=O + BrBr (bromine) -> CBr (bromomethane) + O=C=CCBr; broken C-C in CCC=C=O 327.5, Br-Br in BrBr (bromine) 192.5; formed C-Br in CBr (bromomethane) 293.5, C-Br in O=C=CCBr 247.5; ΔH 520.0 - 541.0 = -21.0 kJ/mol

COC(=O)C=C=O + O (water) -> COO (methyl hydroperoxide) + O=C=CC=O; broken O-C in COC(=O)C=C=O 411.8, O-H in O (water) 496.4; formed O-O in COO (methyl hydroperoxide) 184.3, C-H in O=C=CC=O 373.3; ΔH 908.2 - 557.6 = 350.6 kJ/mol

COC=C=O + O (water) -> O=C=CO + CO (methanol); broken C-O in COC=C=O 326.6, O-H in O (water) 496.4; formed C-O in O=C=CO 364.4, O-H in CO (methanol) 438.1; ΔH 823.0 - 802.5 = 20.5 kJ/mol